Geometry (computed, gas phase, Å, at the energy minimum)

14
C5H4F4O
H 2.1356 -0.5223 1.4201
F -1.4339 -1.4138 0.6651
C -0.6247 2.1932 -0.4272
F -0.2696 -2.2704 -0.9222
C 1.2600 -0.6582 0.8078
F -0.1350 3.4601 -0.7073
H -0.8337 2.1321 0.6380
F -0.7699 -3.4551 0.8014
C 0.8211 0.2414 -0.0288
C -0.4287 -2.2467 0.3985
H -1.5484 2.0707 -0.9925
H 0.7361 1.2105 -1.8642
O 0.7055 -1.9114 1.0504
C 0.3857 1.1698 -0.8391
SMILES: FCC=C=COC(F)(F)F